**Isomers (calculated, gas phase, 298.15 K)**

C5H9NO2 (±0.18 kcal/mol)

{"isomer": "COC/C=N\\CC=O", "enthalpy_above_the_lowest_of_these_kcal_per_mol": 2.7}
{"isomer": "COC/C=N/CC=O", "enthalpy_above_the_lowest_of_these_kcal_per_mol": 0.0}

C10H15N5O2 (±0.7 kcal/mol)

{"isomer": "C#CN(CCN(C)c1cnn(C)n1)C(=O)OC", "enthalpy_above_the_lowest_of_these_kcal_per_mol": 84.9}
{"isomer": "COc1nncnc1N(C)[C@@]1(C=O)CCNC1", "enthalpy_above_the_lowest_of_these_kcal_per_mol": 67.8}
{"isomer": "CC(=O)N[C@@H](CO)/C(=C\\c1c[nH]nn1)N1CC1", "enthalpy_above_the_lowest_of_these_kcal_per_mol": 66.9}
{"isomer": "CN(C)[C@@H]1C[C@H](C(=O)Nc2cncnn2)CO1", "enthalpy_above_the_lowest_of_these_kcal_per_mol": 47.3}
{"isomer": "CCOC1(NC(=O)c2ccnnc2)NCCN1", "enthalpy_above_the_lowest_of_these_kcal_per_mol": 44.0}
{"isomer": "CC(=O)Nc1cnc(O[C@@H]2CCCCN2)nn1", "enthalpy_above_the_lowest_of_these_kcal_per_mol": 28.1}
{"isomer": "CC(=O)Nc1nc(C)nc(OC2(N)CCC2)n1", "enthalpy_above_the_lowest_of_these_kcal_per_mol": 0.0}